**Conformers, computed (gas phase, atoms numbered as in the SMILES, hydrogens last, ±0.1 kcal/mol)**

CC(=O)NC1CCC(=O)CC1:

| conformer | shape | energy above the lowest (kcal/mol) |
| --- | --- | --- |
| 1 | C1-C2-N4-C5 177°; C2-N4-C5-C6 -78° | 0.00 |
| 2 | C1-C2-N4-C5 -178°; C2-N4-C5-C6 62° | 1.96 |
| 3 | C1-C2-N4-C5 13°; C2-N4-C5-C6 -153° | 3.19 |
| 4 | C1-C2-N4-C5 -177°; C2-N4-C5-C6 -77° | 3.46 |
| 5 | C1-C2-N4-C5 179°; C2-N4-C5-C6 70° | 3.72 |

CC(=O)O[C@@H]1C[C@@H](C#N)CCC1=O:

| conformer | shape | energy above the lowest (kcal/mol) |
| --- | --- | --- |
| 1 | C1-C2-O4-C5 -174°; C2-O4-C5-C6 -167° | 0.00 |
| 2 | C1-C2-O4-C5 171°; C2-O4-C5-C6 71° | 1.36 |
| 3 | C1-C2-O4-C5 -179°; C2-O4-C5-C6 -85° | 1.88 |
| 4 | C1-C2-O4-C5 -179°; C2-O4-C5-C6 -84° | 2.02 |
| 5 | C1-C2-O4-C5 177°; C2-O4-C5-C6 178° | 2.45 |

CC(=O)O[C@@H]1C[C@@H](C(=O)O)CCC1=O:

| conformer | shape | energy above the lowest (kcal/mol) |
| --- | --- | --- |
| 1 | C1-C2-O4-C5 -173°; C2-O4-C5-C6 -167°; C6-C7-C8-O9 134°; C7-C8-O10-H22 -178° | 0.00 |
| 2 | C1-C2-O4-C5 -172°; C2-O4-C5-C6 -167°; C6-C7-C8-O9 -2°; C7-C8-O10-H22 178° | 0.07 |
| 3 | C1-C2-O4-C5 174°; C2-O4-C5-C6 72°; C6-C7-C8-O9 6°; C7-C8-O10-H22 180° | 1.53 |
| 4 | C1-C2-O4-C5 -179°; C2-O4-C5-C6 -84°; C6-C7-C8-O9 18°; C7-C8-O10-H22 -178° | 2.04 |
| 5 | C1-C2-O4-C5 171°; C2-O4-C5-C6 70°; C6-C7-C8-O9 131°; C7-C8-O10-H22 -178° | 2.21 |

CC(=O)O[C@@H]1C[C@@H](C(C)=O)CCC1=O:

| conformer | shape | energy above the lowest (kcal/mol) |
| --- | --- | --- |
| 1 | C1-C2-O4-C5 -173°; C2-O4-C5-C6 -166°; C6-C7-C8-C9 178° | 0.00 |
| 2 | C1-C2-O4-C5 -172°; C2-O4-C5-C6 -168°; C6-C7-C8-C9 -73° | 0.60 |
| 3 | C1-C2-O4-C5 171°; C2-O4-C5-C6 73°; C6-C7-C8-C9 -156° | 1.61 |
| 4 | C1-C2-O4-C5 -178°; C2-O4-C5-C6 -80°; C6-C7-C8-C9 -81° | 1.78 |
| 5 | C1-C2-O4-C5 -173°; C2-O4-C5-C6 -162°; C6-C7-C8-C9 -160° | 3.55 |

CC(=O)O[C@@H]1C[C@@H](C(C)C)CCC1=O:

| conformer | shape | energy above the lowest (kcal/mol) |
| --- | --- | --- |
| 1 | C1-C2-O4-C5 -179°; C2-O4-C5-C6 -81°; C6-C7-C8-C9 -68° | 0.00 |
| 2 | C1-C2-O4-C5 -173°; C2-O4-C5-C6 -166°; C6-C7-C8-C9 -57° | 1.19 |
| 3 | C1-C2-O4-C5 -172°; C2-O4-C5-C6 -166°; C6-C7-C8-C9 68° | 1.26 |
| 4 | C1-C2-O4-C5 -172°; C2-O4-C5-C6 -164°; C6-C7-C8-C9 55° | 1.68 |
| 5 | C1-C2-O4-C5 -172°; C2-O4-C5-C6 -162°; C6-C7-C8-C9 -66° | 1.90 |